Distorted molecules, computed forces (eV/Å, ±0.009) and positions (Å). Atoms in the order of the SMILES, hydrogens last

## C=C(C)[C@@H](C=O)/C=C\c1ccc(Cl)cc1

Energy above the relaxed shape: 0.639 eV

atom Fx Fy Fz x y z
C1 1.611 1.708 0.600 0.759 2.097 -1.730
C2 -1.204 -0.503 0.740 0.007 1.056 -1.981
C3 -1.439 -1.390 -0.425 0.025 0.330 -3.262
C4 -1.285 -3.410 -3.976 -1.044 0.656 -0.945
C5 -0.971 -3.199 -0.720 -2.348 1.272 -1.454
O6 1.427 1.048 0.763 -3.265 0.633 -1.976
C7 0.427 0.897 0.614 -1.209 -0.896 -0.858
C8 -0.024 0.461 -0.177 -0.708 -1.655 0.143
C9 -2.321 -1.665 -2.212 0.129 -1.188 1.312
C10 2.731 2.286 0.588 1.070 -0.235 1.170
C11 -1.258 -1.133 -0.423 1.865 0.186 2.287
C12 -0.730 -0.344 -0.904 1.631 -0.436 3.522
Cl13 0.178 0.059 0.289 2.544 0.022 4.899
C14 0.302 0.249 -0.280 0.642 -1.449 3.637
C15 0.898 0.241 2.002 -0.102 -1.824 2.509
H16 -0.295 -0.352 -0.555 0.788 2.616 -0.757
H17 -0.127 -0.129 0.067 1.475 2.471 -2.459
H18 0.755 0.529 -0.601 0.680 0.762 -3.971
H19 -0.003 0.424 0.117 0.300 -0.732 -3.139
H20 0.608 0.118 0.399 -0.990 0.294 -3.731
H21 0.892 1.561 3.236 -0.833 1.020 -0.036
H22 -0.211 2.224 0.141 -2.396 2.307 -1.362
H23 0.110 0.227 0.172 -1.809 -1.377 -1.627
H24 0.250 0.281 0.183 -0.986 -2.713 0.118
H25 -0.414 -0.493 0.593 1.323 0.237 0.203
H26 0.135 0.102 0.184 2.623 0.935 2.144
H27 0.099 0.254 -0.208 0.483 -1.954 4.589
H28 -0.143 -0.051 -0.205 -0.831 -2.608 2.625

Bond to hydrogen, length, relaxed length, force on H away from its neighbour:
C1–H16 1.103 1.082 -0.663
C1–H17 1.088 1.080 -0.173
C3–H18 1.058 1.088 1.087
C3–H19 1.104 1.090 -0.396
C3–H20 1.119 1.092 -0.723
C4–H21 1.002 1.092 3.692
C5–H22 1.040 1.105 2.235
C7–H23 1.088 1.082 -0.283
C8–H24 1.094 1.085 -0.339
C10–H25 1.105 1.081 -0.824
C11–H26 1.075 1.080 0.142
C14–H27 1.089 1.080 -0.314
C15–H28 1.077 1.083 0.112

## NCC[C@@H](C=O)C(N)=O

Energy above the relaxed shape: 8.753 eV

atom Fx Fy Fz x y z
N1 -2.467 -3.684 -0.933 0.166 2.284 0.929
C2 -1.680 2.026 1.193 1.132 1.024 1.021
C3 0.334 -1.302 3.826 1.102 0.272 -0.332
C4 6.606 -9.064 -1.786 -0.392 -0.073 -0.690
C5 -3.374 -5.554 5.790 -0.033 -0.792 -2.130
O6 1.184 5.080 -1.702 -0.108 -2.083 -2.131
C7 16.913 -16.068 -16.471 -1.254 -0.874 0.323
N8 21.540 17.040 -13.397 -0.885 -2.326 0.589
O9 -16.411 15.422 19.150 -1.775 -0.329 1.005
H10 -0.661 0.551 0.842 0.469 2.857 1.683
H11 4.423 1.396 0.415 -0.975 1.943 0.990
H12 -0.865 -1.526 -0.380 2.089 1.601 1.261
H13 0.848 1.691 -1.984 0.818 0.279 1.914
H14 -1.237 0.980 -1.628 1.746 -0.636 0.018
H15 0.061 0.095 -0.204 1.578 0.842 -1.115
H16 -4.217 7.466 -1.905 -0.814 0.705 -0.967
H17 0.790 0.640 -2.536 -0.037 -0.056 -2.859
H18 -20.696 -15.557 8.746 -1.456 -2.764 0.825
H19 -1.088 0.369 2.964 -0.484 -2.642 -0.401

Bond to hydrogen, length, relaxed length, force on H away from its neighbour:
N1–H10 0.994 1.010 0.755
N1–H11 1.192 1.013 -4.610
C2–H12 1.143 1.089 -1.574
C2–H13 1.205 1.095 -2.738
C3–H14 1.167 1.092 -1.934
C3–H15 1.079 1.092 0.225
C4–H16 0.927 1.091 8.751
C5–H17 1.036 1.103 2.236
N8–H18 0.757 1.005 27.326
N8–H19 1.114 1.008 -3.131

## CC(=O)N/C=C/C=C\[SiH3]

Energy above the relaxed shape: 1.534 eV

atom Fx Fy Fz x y z
C1 1.075 -2.436 3.106 -1.187 -1.663 -3.604
C2 -5.909 3.944 0.350 -1.469 -0.730 -2.457
O3 6.470 -3.678 0.032 -2.668 -0.021 -2.440
N4 -4.350 1.288 -1.972 -0.560 -0.592 -1.419
C5 2.592 0.246 0.979 -0.842 0.222 -0.341
C6 -2.561 -0.572 -1.106 0.124 0.398 0.624
C7 0.184 3.227 2.601 -0.175 1.207 1.733
C8 -0.827 -0.928 -0.679 0.669 1.514 2.798
Si9 0.942 1.963 -0.644 2.265 0.634 3.114
H10 0.574 1.413 -0.605 -1.778 -2.621 -3.385
H11 -0.645 0.769 -1.454 -1.394 -1.264 -4.539
H12 -0.678 0.297 -0.223 -0.119 -1.990 -3.557
H13 2.654 -1.638 0.257 0.189 -1.173 -1.467
H14 -0.466 -0.124 -0.188 -1.720 0.828 -0.387
H15 1.027 -0.503 -0.110 0.984 -0.210 0.629
H16 0.770 -1.150 -0.264 -1.093 1.866 1.705
H17 -0.140 -0.238 -0.654 0.349 2.213 3.587
H18 -0.632 -0.398 0.350 3.429 1.426 2.496
H19 -0.054 -1.258 -0.364 2.316 -0.620 2.459
H20 -0.027 -0.226 0.585 2.565 0.572 4.526

Bond to hydrogen, length, relaxed length, force on H away from its neighbour:
C1–H10 1.147 1.089 -1.592
C1–H11 1.037 1.086 1.735
C1–H12 1.118 1.088 -0.744
N4–H13 0.949 1.003 3.084
C5–H14 1.068 1.080 0.321
C6–H15 1.053 1.085 1.128
C7–H16 1.130 1.087 -1.289
C8–H17 1.102 1.085 -0.579
Si9–H18 1.538 1.478 -0.824
Si9–H19 1.416 1.477 1.281
Si9–H20 1.445 1.476 0.576